Calculated tautomeric equilibria (isolated molecules, 298.15 K, ±0.3 kcal/mol)

tautomer A	tautomer B	ΔH (A to B) (kcal/mol)	ΔG (A to B) (kcal/mol)
CC(=O)CC(F)F	C=C(O)CC(F)F	10.8	11.3
CC(=O)CC(F)F	CC(O)=CC(F)F	9.5	10.2